# Conformers of CC(=O)c1c(F)cccc1/N=N/COC(=O)[C@@]1(Br)C[C@@H]1[N+](=O)[O-] (computed, isolated molecules, atoms numbered as in the SMILES, hydrogens last, ±0.4 kJ/mol)

| conformer | shape | ΔE (kJ/mol) |
| --- | --- | --- |
| 1 | C1-C2-C4-C5 29°; C9-C10-N11-N12 48°; N11-N12-C13-O14 -5°; N12-C13-O14-C15 75°; C13-O14-C15-O16 16° | 0.0 |
| 2 | C1-C2-C4-C5 -91°; C9-C10-N11-N12 -3°; N11-N12-C13-O14 -7°; N12-C13-O14-C15 78°; C13-O14-C15-O16 11° | 2.9 |
| 3 | C1-C2-C4-C5 78°; C9-C10-N11-N12 -32°; N11-N12-C13-O14 -14°; N12-C13-O14-C15 77°; C13-O14-C15-O16 3° | 9.7 |
| 4 | C1-C2-C4-C5 76°; C9-C10-N11-N12 -160°; N11-N12-C13-O14 106°; N12-C13-O14-C15 73°; C13-O14-C15-O16 5° | 16.2 |
| 5 | C1-C2-C4-C5 39°; C9-C10-N11-N12 45°; N11-N12-C13-O14 169°; N12-C13-O14-C15 -72°; C13-O14-C15-O16 -2° | 20.1 |